Computed molecules in contact (gas phase, best geometry found, against the relaxed molecules far apart, machine-learned potential, ±0.4 kJ/mol)

pair: energy gained on contact (kJ/mol); closest contact
CCC[S@@](C)=O with Clc1ccccc1: 20; O···H 2.43 Å
CN(C)C with c1ccsc1: 15; N···H 2.33 Å
C=CCC(C)=S with COC: 15; H···O 2.40 Å